# Isomers (calculated, gas phase, 298.15 K)

## C12H23FN2O (±0.3 kcal/mol)

| isomer | enthalpy above the lowest of these (kcal/mol) |
| --- | --- |
| C[C@@H]1CC[C@@H](F)[C@@H]1[C@@H](C)N[C@H]1CNCOC1 | 4.2 |
| C[C@@H]1CC[C@@H](F)[C@@H]1[C@@H](C)N[C@@H]1CNCOC1 | 2.3 |
| C[C@@H]1CC[C@@H](F)[C@H]1[C@@H](C)N[C@H]1CNCOC1 | 0.0 |

## C9H12BrNO3 (±0.6 kcal/mol)

| isomer | enthalpy above the lowest of these (kcal/mol) |
| --- | --- |
| CC(C)(C)c1oc(OCC=O)nc1Br | 0.0 |
| O[C@@H](OCc1ccoc1)N1CC[C@H]1Br | 19.8 |

## C14H29N9O (±0.3 kcal/mol)

| isomer | enthalpy above the lowest of these (kcal/mol) |
| --- | --- |
| COC[C@@H](C)[C@@H]1C[C@H]2C[C@H]2[C@@H](NNCn2cnnn2)[C@@H](NCN)N1 | 3.0 |
| COC[C@@H](C)[C@@H]1C[C@H]2C[C@H]2[C@H](NNCn2cnnn2)[C@H](NCN)N1 | 0.0 |
| COC[C@@H](C)[C@@H]1C[C@@H]2C[C@H]2[C@@H](NNCn2cnnn2)[C@H](NCN)N1 | 7.2 |
| COC[C@@H](C)[C@@H]1C[C@H]2C[C@@H]2[C@@H](NNCn2cnnn2)[C@H](NCN)N1 | 5.4 |

## C13H21N5O (±0.3 kcal/mol)

| isomer | enthalpy above the lowest of these (kcal/mol) |
| --- | --- |
| c1ncnc(CO[C@@]23CCCNCC[C@H]2NCC3)n1 | 0.5 |
| c1ncnc(CO[C@@]23CCCNCC[C@@H]2NCC3)n1 | 0.0 |

## C9H9F2NO3 (±0.7 kcal/mol)

| isomer | enthalpy above the lowest of these (kcal/mol) |
| --- | --- |
| O=C(O)[C@@H](NC(F)F)Oc1ccccc1 | 0.0 |
| O=[N+]([O-])c1ccc(C[C@@H](O)C(F)F)cc1 | 62.4 |

## C9H11NO2 (±0.2 kcal/mol)

| isomer | enthalpy above the lowest of these (kcal/mol) |
| --- | --- |
| C/C(COc1ccccc1)=N\O | 0.0 |
| C/C(COc1ccccc1)=N/O | 0.2 |

## C8H12N2O (±0.2 kcal/mol)

| isomer | enthalpy above the lowest of these (kcal/mol) |
| --- | --- |
| N#C[C@@H]1CCCC[C@@H]1C(N)=O | 0.9 |
| N#C[C@@H]1CCCC[C@H]1C(N)=O | 0.0 |

## C10H19FO2 (±0.6 kcal/mol)

| isomer | enthalpy above the lowest of these (kcal/mol) |
| --- | --- |
| C[C@@H](CCF)OC(=O)CC(C)(C)C | 0.0 |
| C[C@@H](CF)[C@H]1C[C@H](C(C)(C)C)OO1 | 71.0 |
| CO[C@@]1(CF)CCO[C@H]1C(C)(C)C | 34.9 |
| C[C@@H](CC(C)(C)C)OC(=O)CCF | 1.9 |